Calculated bond dissociation enthalpy by substituent (isolated molecules, 298.15 K, ±0.02 eV)

substituent  molecule            product                   bond dissociation enthalpy (eV)
amino        NCNS(=O)(=O)CN      [NH]CN + NC[S](=O)=O      3.141
methoxy      COCS(=O)(=O)NCN     COC[S](=O)=O + [NH]CN     3.212
isopropyl    CC(C)CS(=O)(=O)NCN  CC(C)C[S](=O)=O + [NH]CN  3.232
ethynyl      C#CCS(=O)(=O)NCN    C#CC[S](=O)=O + [NH]CN    3.272
vinyl        C=CCS(=O)(=O)NCN    C=CC[S](=O)=O + [NH]CN    3.285